Calculated bond strengths (isolated molecules, 298.15 K, some bonds left out, machine-learned potential, ±0.5 kcal/mol):

CC(C)CCS(C)=O

{"bond": "C-C", "radicals_formed": "[CH3] + C[CH]CCS(C)=O", "bond_dissociation_enthalpy_kcal_per_mol": 88.2}
{"bond": "C-C", "radicals_formed": "C[CH]C + [CH2]CS(C)=O", "bond_dissociation_enthalpy_kcal_per_mol": 86.2}
{"bond": "C-C", "radicals_formed": "[CH2]C(C)C + [CH2]S(C)=O", "bond_dissociation_enthalpy_kcal_per_mol": 89.6}
{"bond": "C-S", "radicals_formed": "[CH2]CC(C)C + C[S]=O", "bond_dissociation_enthalpy_kcal_per_mol": 54.5}
{"bond": "C-S", "radicals_formed": "CC(C)CC[S]=O + [CH3]", "bond_dissociation_enthalpy_kcal_per_mol": 54.4}
{"bond": "C-H", "radicals_formed": "[CH2]C(C)CCS(C)=O + [H]", "bond_dissociation_enthalpy_kcal_per_mol": 101.5}
{"bond": "C-H", "radicals_formed": "C[C](C)CCS(C)=O + [H]", "bond_dissociation_enthalpy_kcal_per_mol": 96.9}
{"bond": "C-H", "radicals_formed": "CC(C)[CH]CS(C)=O + [H]", "bond_dissociation_enthalpy_kcal_per_mol": 97.1}
{"bond": "C-H", "radicals_formed": "CC(C)C[CH]S(C)=O + [H]", "bond_dissociation_enthalpy_kcal_per_mol": 97.5}
{"bond": "C-H", "radicals_formed": "[CH2]S(=O)CCC(C)C + [H]", "bond_dissociation_enthalpy_kcal_per_mol": 101.2}

CN(C)CC(=O)C=CCc1ccccc1

{"bond": "C-N", "radicals_formed": "[CH3] + C[N]CC(=O)C=CCc1ccccc1", "bond_dissociation_enthalpy_kcal_per_mol": 79.4}
{"bond": "C-N", "radicals_formed": "C[N]C + [CH2]C(=O)C=CCc1ccccc1", "bond_dissociation_enthalpy_kcal_per_mol": 72.7}
{"bond": "C-C", "radicals_formed": "[CH2]N(C)C + O=[C]C=CCc1ccccc1", "bond_dissociation_enthalpy_kcal_per_mol": 74.4}
{"bond": "C-C", "radicals_formed": "CN(C)C[C]=O + [CH]=CCc1ccccc1", "bond_dissociation_enthalpy_kcal_per_mol": 96.0}
{"bond": "C-C", "radicals_formed": "[CH]=CC(=O)CN(C)C + [CH2]c1ccccc1", "bond_dissociation_enthalpy_kcal_per_mol": 89.9}
{"bond": "C-C", "radicals_formed": "[CH2]C=CC(=O)CN(C)C + [c]1ccccc1", "bond_dissociation_enthalpy_kcal_per_mol": 85.2}
{"bond": "C-H", "radicals_formed": "[CH2]N(C)CC(=O)C=CCc1ccccc1 + [H]", "bond_dissociation_enthalpy_kcal_per_mol": 93.6}
{"bond": "C-H", "radicals_formed": "CN(C)[CH]C(=O)C=CCc1ccccc1 + [H]", "bond_dissociation_enthalpy_kcal_per_mol": 76.2}
{"bond": "C-H", "radicals_formed": "CN(C)CC(=O)[C]=CCc1ccccc1 + [H]", "bond_dissociation_enthalpy_kcal_per_mol": 109.5}
{"bond": "C-H", "radicals_formed": "CN(C)CC(=O)C=[C]Cc1ccccc1 + [H]", "bond_dissociation_enthalpy_kcal_per_mol": 108.0}
{"bond": "C-H", "radicals_formed": "CN(C)CC(=O)C=C[CH]c1ccccc1 + [H]", "bond_dissociation_enthalpy_kcal_per_mol": 78.8}
{"bond": "C-H", "radicals_formed": "CN(C)CC(=O)C=CCc1[c]cccc1 + [H]", "bond_dissociation_enthalpy_kcal_per_mol": 112.7}
{"bond": "C-H", "radicals_formed": "CN(C)CC(=O)C=CCc1c[c]ccc1 + [H]", "bond_dissociation_enthalpy_kcal_per_mol": 112.6}
{"bond": "C-H", "radicals_formed": "CN(C)CC(=O)C=CCc1cc[c]cc1 + [H]", "bond_dissociation_enthalpy_kcal_per_mol": 112.9}

CC(N=O)c1ccc(C(F)(F)F)cc1

{"bond": "C-C", "radicals_formed": "[CH3] + O=N[CH]c1ccc(C(F)(F)F)cc1", "bond_dissociation_enthalpy_kcal_per_mol": 56.0}
{"bond": "C-N", "radicals_formed": "C[CH]c1ccc(C(F)(F)F)cc1 + [N]=O", "bond_dissociation_enthalpy_kcal_per_mol": 27.0}
{"bond": "C-C", "radicals_formed": "C[CH]N=O + FC(F)(F)c1cc[c]cc1", "bond_dissociation_enthalpy_kcal_per_mol": 71.6}
{"bond": "C-C", "radicals_formed": "CC(N=O)c1cc[c]cc1 + F[C](F)F", "bond_dissociation_enthalpy_kcal_per_mol": 110.4}
{"bond": "C-F", "radicals_formed": "CC(N=O)c1ccc([C](F)F)cc1 + [F]", "bond_dissociation_enthalpy_kcal_per_mol": 118.8}
{"bond": "C-H", "radicals_formed": "C[C](N=O)c1ccc(C(F)(F)F)cc1 + [H]", "bond_dissociation_enthalpy_kcal_per_mol": 64.8}
{"bond": "C-H", "radicals_formed": "CC(N=O)c1[c]cc(C(F)(F)F)cc1 + [H]", "bond_dissociation_enthalpy_kcal_per_mol": 113.5}
{"bond": "C-H", "radicals_formed": "CC(N=O)c1c[c]c(C(F)(F)F)cc1 + [H]", "bond_dissociation_enthalpy_kcal_per_mol": 114.3}

CC(=O)C1CC(=O)N(C=O)C1

{"bond": "C-C", "radicals_formed": "[CH3] + O=[C]C1CC(=O)N(C=O)C1", "bond_dissociation_enthalpy_kcal_per_mol": 86.0}
{"bond": "C-C", "radicals_formed": "C[C]=O + O=CN1C[CH]CC1=O", "bond_dissociation_enthalpy_kcal_per_mol": 80.2}
{"bond": "C-N", "radicals_formed": "CC(=O)C1C[N]C(=O)C1 + [CH]=O", "bond_dissociation_enthalpy_kcal_per_mol": 100.4}
{"bond": "C-H", "radicals_formed": "[CH2]C(=O)C1CC(=O)N(C=O)C1 + [H]", "bond_dissociation_enthalpy_kcal_per_mol": 96.1}
{"bond": "C-H", "radicals_formed": "CC(=O)[C]1CC(=O)N(C=O)C1 + [H]", "bond_dissociation_enthalpy_kcal_per_mol": 88.9}
{"bond": "C-H", "radicals_formed": "CC(=O)C1[CH]C(=O)N(C=O)C1 + [H]", "bond_dissociation_enthalpy_kcal_per_mol": 95.9}
{"bond": "C-H", "radicals_formed": "CC(=O)C1CC(=O)N([C]=O)C1 + [H]", "bond_dissociation_enthalpy_kcal_per_mol": 97.5}
{"bond": "C-H", "radicals_formed": "CC(=O)C1[CH]N(C=O)C(=O)C1 + [H]", "bond_dissociation_enthalpy_kcal_per_mol": 93.9}

CCCC(=O)C(=O)CS

{"bond": "C-C", "radicals_formed": "[CH3] + [CH2]CC(=O)C(=O)CS", "bond_dissociation_enthalpy_kcal_per_mol": 89.6}
{"bond": "C-C", "radicals_formed": "[CH2]C + [CH2]C(=O)C(=O)CS", "bond_dissociation_enthalpy_kcal_per_mol": 82.3}
{"bond": "C-C", "radicals_formed": "[CH2]CC + O=[C]C(=O)CS", "bond_dissociation_enthalpy_kcal_per_mol": 85.7}
{"bond": "C-C", "radicals_formed": "CCC[C]=O + O=[C]CS", "bond_dissociation_enthalpy_kcal_per_mol": 74.0}
{"bond": "C-C", "radicals_formed": "CCCC(=O)[C]=O + [CH2]S", "bond_dissociation_enthalpy_kcal_per_mol": 76.9}
{"bond": "C-S", "radicals_formed": "[CH2]C(=O)C(=O)CCC + [SH]", "bond_dissociation_enthalpy_kcal_per_mol": 66.9}
{"bond": "C-H", "radicals_formed": "[CH2]CCC(=O)C(=O)CS + [H]", "bond_dissociation_enthalpy_kcal_per_mol": 101.6}
{"bond": "C-H", "radicals_formed": "C[CH]CC(=O)C(=O)CS + [H]", "bond_dissociation_enthalpy_kcal_per_mol": 98.1}
{"bond": "C-H", "radicals_formed": "CC[CH]C(=O)C(=O)CS + [H]", "bond_dissociation_enthalpy_kcal_per_mol": 89.9}
{"bond": "C-H", "radicals_formed": "CCCC(=O)C(=O)[CH]S + [H]", "bond_dissociation_enthalpy_kcal_per_mol": 79.4}
{"bond": "S-H", "radicals_formed": "CCCC(=O)C(=O)C[S] + [H]", "bond_dissociation_enthalpy_kcal_per_mol": 87.6}

COC(=O)C(O)C=CC(N)=O

{"bond": "C-O", "radicals_formed": "[CH3] + NC(=O)C=CC(O)C([O])=O", "bond_dissociation_enthalpy_kcal_per_mol": 90.6}
{"bond": "C-O", "radicals_formed": "C[O] + NC(=O)C=CC(O)[C]=O", "bond_dissociation_enthalpy_kcal_per_mol": 102.0}
{"bond": "C-C", "radicals_formed": "CO[C]=O + NC(=O)C=C[CH]O", "bond_dissociation_enthalpy_kcal_per_mol": 63.9}
{"bond": "C-O", "radicals_formed": "COC(=O)[CH]C=CC(N)=O + [OH]", "bond_dissociation_enthalpy_kcal_per_mol": 77.2}
{"bond": "C-C", "radicals_formed": "COC(=O)[CH]O + [CH]=CC(N)=O", "bond_dissociation_enthalpy_kcal_per_mol": 87.1}
{"bond": "C-C", "radicals_formed": "[CH]=CC(O)C(=O)OC + N[C]=O", "bond_dissociation_enthalpy_kcal_per_mol": 100.9}
{"bond": "C-N", "radicals_formed": "COC(=O)C(O)C=C[C]=O + [NH2]", "bond_dissociation_enthalpy_kcal_per_mol": 98.9}
{"bond": "C-H", "radicals_formed": "[CH2]OC(=O)C(O)C=CC(N)=O + [H]", "bond_dissociation_enthalpy_kcal_per_mol": 100.4}
{"bond": "C-H", "radicals_formed": "COC(=O)[C](O)C=CC(N)=O + [H]", "bond_dissociation_enthalpy_kcal_per_mol": 71.5}
{"bond": "O-H", "radicals_formed": "COC(=O)C([O])C=CC(N)=O + [H]", "bond_dissociation_enthalpy_kcal_per_mol": 110.9}
{"bond": "C-H", "radicals_formed": "COC(=O)C(O)[C]=CC(N)=O + [H]", "bond_dissociation_enthalpy_kcal_per_mol": 110.8}
{"bond": "C-H", "radicals_formed": "COC(=O)C(O)C=[C]C(N)=O + [H]", "bond_dissociation_enthalpy_kcal_per_mol": 111.9}
{"bond": "N-H", "radicals_formed": "COC(=O)C(O)C=CC([NH])=O + [H]", "bond_dissociation_enthalpy_kcal_per_mol": 112.2}

CSc1ccc2c(OC(C)=O)c[nH]c2c1

{"bond": "C-S", "radicals_formed": "[CH3] + CC(=O)Oc1c[nH]c2cc([S])ccc12", "bond_dissociation_enthalpy_kcal_per_mol": 64.4}
{"bond": "C-S", "radicals_formed": "C[S] + CC(=O)Oc1c[nH]c2c[c]ccc12", "bond_dissociation_enthalpy_kcal_per_mol": 86.1}
{"bond": "C-O", "radicals_formed": "CSc1ccc2[c]c[nH]c2c1 + CC([O])=O", "bond_dissociation_enthalpy_kcal_per_mol": 104.6}
{"bond": "C-O", "radicals_formed": "CSc1ccc2c([O])c[nH]c2c1 + C[C]=O", "bond_dissociation_enthalpy_kcal_per_mol": 66.6}
{"bond": "C-C", "radicals_formed": "CSc1ccc2c(O[C]=O)c[nH]c2c1 + [CH3]", "bond_dissociation_enthalpy_kcal_per_mol": 95.1}
{"bond": "C-H", "radicals_formed": "[CH2]Sc1ccc2c(OC(C)=O)c[nH]c2c1 + [H]", "bond_dissociation_enthalpy_kcal_per_mol": 93.1}
{"bond": "C-H", "radicals_formed": "CSc1[c]cc2c(OC(C)=O)c[nH]c2c1 + [H]", "bond_dissociation_enthalpy_kcal_per_mol": 112.6}
{"bond": "C-H", "radicals_formed": "CSc1c[c]c2c(OC(C)=O)c[nH]c2c1 + [H]", "bond_dissociation_enthalpy_kcal_per_mol": 113.7}
{"bond": "C-H", "radicals_formed": "[CH2]C(=O)Oc1c[nH]c2cc(SC)ccc12 + [H]", "bond_dissociation_enthalpy_kcal_per_mol": 97.9}
{"bond": "C-H", "radicals_formed": "CSc1ccc2c(OC(C)=O)[c][nH]c2c1 + [H]", "bond_dissociation_enthalpy_kcal_per_mol": 120.1}
{"bond": "N-H", "radicals_formed": "CSc1ccc2c(c1)[N]C=C2OC(C)=O + [H]", "bond_dissociation_enthalpy_kcal_per_mol": 86.7}
{"bond": "C-H", "radicals_formed": "CSc1[c]c2[nH]cc(OC(C)=O)c2cc1 + [H]", "bond_dissociation_enthalpy_kcal_per_mol": 113.0}

CC(=O)Nc1ccc(C(C)=O)cn1

{"bond": "C-C", "radicals_formed": "[CH3] + CC(=O)c1ccc(N[C]=O)nc1", "bond_dissociation_enthalpy_kcal_per_mol": 89.0}
{"bond": "C-N", "radicals_formed": "C[C]=O + CC(=O)c1ccc([NH])nc1", "bond_dissociation_enthalpy_kcal_per_mol": 87.9}
{"bond": "C-N", "radicals_formed": "CC([NH])=O + CC(=O)c1cc[c]nc1", "bond_dissociation_enthalpy_kcal_per_mol": 111.7}
{"bond": "C-C", "radicals_formed": "CC(=O)Nc1cc[c]cn1 + C[C]=O", "bond_dissociation_enthalpy_kcal_per_mol": 99.6}
{"bond": "C-C", "radicals_formed": "CC(=O)Nc1ccc([C]=O)cn1 + [CH3]", "bond_dissociation_enthalpy_kcal_per_mol": 85.2}
{"bond": "C-H", "radicals_formed": "[CH2]C(=O)Nc1ccc(C(C)=O)cn1 + [H]", "bond_dissociation_enthalpy_kcal_per_mol": 97.9}
{"bond": "N-H", "radicals_formed": "CC(=O)[N]c1ccc(C(C)=O)cn1 + [H]", "bond_dissociation_enthalpy_kcal_per_mol": 102.9}
{"bond": "C-H", "radicals_formed": "CC(=O)Nc1[c]cc(C(C)=O)cn1 + [H]", "bond_dissociation_enthalpy_kcal_per_mol": 114.2}
{"bond": "C-H", "radicals_formed": "CC(=O)Nc1c[c]c(C(C)=O)cn1 + [H]", "bond_dissociation_enthalpy_kcal_per_mol": 111.8}
{"bond": "C-H", "radicals_formed": "[CH2]C(=O)c1ccc(NC(C)=O)nc1 + [H]", "bond_dissociation_enthalpy_kcal_per_mol": 96.7}
{"bond": "C-H", "radicals_formed": "CC(=O)Nc1ccc(C(C)=O)[c]n1 + [H]", "bond_dissociation_enthalpy_kcal_per_mol": 106.9}